Computed reaction energies (isolated molecules, 298.15 K, ±0.03 eV)

reaction	type	ΔH (eV)
C=CCNS(=O)(=O)CS + hydrogen ([H][H]) = CCCNS(=O)(=O)CS	hydrogenation of the C=C bond	-1.360
C=CCNS(=O)(=O)CS + water (O) = O=S(=O)(CS)NCCCO	addition of water to the C=C bond	-0.467
C=CCNS(C)(=O)=O + 1,3-butadiene (C=CC=C) = CS(=O)(=O)NCC1CC=CCC1	Diels-Alder reaction with 1,3-butadiene	-1.772
C=CCNS(C)(=O)=O + hydrogen ([H][H]) = CCCNS(C)(=O)=O	hydrogenation of the C=C bond	-1.357
C=CCS(=O)(=O)NCF + bromine (BrBr) = O=S(=O)(CC(Br)CBr)NCF	addition of bromine to the C=C bond	-1.092
C=CCS(=O)(=O)NCF + hydrogen chloride (Cl) = O=S(=O)(CCCCl)NCF	addition of hydrogen chloride to the C=C bond	-0.554
C=CCS(=O)(=O)NCN + water (O) = NCNS(=O)(=O)CCCO	addition of water to the C=C bond	-0.360
C=CCS(=O)(=O)NCN + hydrogen chloride (Cl) = CC(Cl)CS(=O)(=O)NCN	addition of hydrogen chloride to the C=C bond	-0.582
C=CCS(=O)(=O)NCS + methane (C) = propene (C=CC) + CS(=O)(=O)NCS	exchange of groups with methane	0.131
C=CCS(=O)(=O)NCS + hydrogen ([H][H]) = CCCS(=O)(=O)NCS	hydrogenation of the C=C bond	-1.314
CC(=O)CNS(C)(=O)=O + hydrogen ([H][H]) = CC(O)CNS(C)(=O)=O	hydrogenation of the C=O bond	-0.667
CC(=O)CNS(C)(=O)=O + methane (C) = ethane (CC) + CS(=O)(=O)NCC=O	exchange of groups with methane	0.470
CCCNS(=O)(=O)CN + methane (C) = propane (CCC) + CNS(=O)(=O)CN	exchange of groups with methane	0.224
CCCNS(=O)(=O)CN + chlorine (ClCl) = NCS(=O)(=O)NCCCCl + hydrogen chloride (Cl)	chlorination of a saturated carbon	-1.239
CCCNS(=O)(=O)CO + chlorine (ClCl) = CCC(Cl)NS(=O)(=O)CO + hydrogen chloride (Cl)	chlorination of a saturated carbon	-1.316
CCCNS(=O)(=O)CO + methane (C) = ethane (CC) + CCNS(=O)(=O)CO	exchange of groups with methane	0.121
CCCNS(=O)(=O)CS + chlorine (ClCl) = CCCNS(=O)(=O)C(S)Cl + hydrogen chloride (Cl)	chlorination of a saturated carbon	-0.964
CCCNS(=O)(=O)CS + methane (C) = ethane (CC) + CCNS(=O)(=O)CS	exchange of groups with methane	0.120
CCCNS(C)(=O)=O + chlorine (ClCl) = CCCNS(=O)(=O)CCl + hydrogen chloride (Cl)	chlorination of a saturated carbon	-1.031
CCCNS(C)(=O)=O + chlorine (ClCl) = CCC(Cl)NS(C)(=O)=O + hydrogen chloride (Cl)	chlorination of a saturated carbon	-1.442
CCCS(=O)(=O)NC + chlorine (ClCl) = CCCS(=O)(=O)NCCl + hydrogen chloride (Cl)	chlorination of a saturated carbon	-1.354
CCCS(=O)(=O)NC + chlorine (ClCl) = CCC(Cl)S(=O)(=O)NC + hydrogen chloride (Cl)	chlorination of a saturated carbon	-1.153
CCCS(=O)(=O)NCN + chlorine (ClCl) = CC(Cl)CS(=O)(=O)NCN + hydrogen chloride (Cl)	chlorination of a saturated carbon	-1.171
CCCS(=O)(=O)NCN + chlorine (ClCl) = CCC(Cl)S(=O)(=O)NCN + hydrogen chloride (Cl)	chlorination of a saturated carbon	-1.098